## Reaction thermochemistry, computed (gas phase, 298.15 K, ±3 kJ/mol)

reaction: type; heat of reaction (kJ/mol); Gibbs energy of reaction (kJ/mol)
CC(=O)OCCS(C)(=O)=O + O -> CC(=O)O + CS(=O)(=O)CCO: hydrolysis of the C(=O)-O bond; 10; 1